# Calculated geometry and vibrations (gas phase, Å, at the energy minimum)

## CC(C)C/C=C\Br, C6H11Br

Frequencies (harmonic, cm-1): 27, 63, 172, 203, 227, 261, 348, 355, 421, 481, 514, 683, 705, 843, 906, 933, 946, 958, 980, 1031, 1127, 1151, 1202, 1232, 1276, 1300, 1350, 1372, 1385, 1408, 1424, 1484, 1494, 1500, 1510, 1516, 1674, 3013, 3027, 3028, 3031, 3085, 3100, 3105, 3111, 3116, 3139, 3228
Zero-point energy: 4.243 eV
Entropy at 298.15 K (vibrations below 60 cm^-1 counted as 60): 393.4 J/(mol K)
Rotational constants (GHz): 3.571, 0.738, 0.700

18
CC(C)C/C=C\Br C6H11Br
C 1.500 -0.478 1.543
C 0.841 0.125 0.310
C 1.025 -0.784 -0.898
C -0.645 0.385 0.586
C -1.318 1.128 -0.519
C -2.289 0.699 -1.319
Br -3.062 -1.021 -1.212
H 1.390 0.172 2.411
H 2.564 -0.646 1.376
H 1.044 -1.440 1.784
H 1.319 1.087 0.098
H 2.083 -0.950 -1.100
H 0.560 -1.754 -0.714
H 0.569 -0.361 -1.793
H -0.735 0.970 1.505
H -1.150 -0.568 0.758
H -0.972 2.140 -0.712
H -2.723 1.297 -2.104

## CN[C@@H](C)c1conn1, C5H9N3O

Frequencies (harmonic, cm-1): 48, 93, 137, 186, 232, 253, 265, 369, 469, 510, 640, 644, 671, 735, 804, 846, 907, 974, 1011, 1029, 1073, 1095, 1142, 1161, 1174, 1233, 1265, 1294, 1344, 1382, 1413, 1440, 1460, 1487, 1502, 1504, 1510, 1530, 1626, 2988, 3043, 3046, 3076, 3123, 3128, 3142, 3288, 3515
Zero-point energy: 4.017 eV
Entropy at 298.15 K (vibrations below 60 cm^-1 counted as 60): 388.7 J/(mol K)
Rotational constants (GHz): 2.756, 1.217, 1.056

18
CN[C@@H](C)c1conn1 C5H9N3O
C -0.863 1.760 -0.971
N -1.256 0.375 -0.762
C -0.615 -0.247 0.389
C -1.147 -1.662 0.560
C 0.883 -0.256 0.290
C 1.865 0.269 1.057
O 3.052 -0.005 0.510
N 2.770 -0.741 -0.677
N 1.526 -0.866 -0.772
H 0.216 1.905 -1.097
H -1.186 2.353 -0.115
H -1.368 2.146 -1.853
H -1.033 -0.172 -1.586
H -0.882 0.348 1.266
H -0.878 -2.267 -0.306
H -2.230 -1.640 0.649
H -0.720 -2.132 1.445
H 1.866 0.831 1.973

## c1cnc2cncnc2c1, C7H5N3

Frequencies (harmonic, cm-1): 167, 182, 395, 397, 460, 496, 526, 548, 630, 670, 787, 788, 846, 853, 951, 958, 974, 1010, 1015, 1038, 1094, 1154, 1206, 1245, 1301, 1334, 1394, 1411, 1430, 1483, 1512, 1608, 1622, 1652, 3172, 3176, 3195, 3201, 3217
Zero-point energy: 3.044 eV
Entropy at 298.15 K (vibrations below 60 cm^-1 counted as 60): 339.1 J/(mol K)
Rotational constants (GHz): 3.282, 1.326, 0.944

15
c1cnc2cncnc2c1 C7H5N3
C 0.976 -1.904 0.644
C 0.474 -1.238 1.791
N -0.159 -0.088 1.758
C -0.327 0.474 0.531
C -0.992 1.718 0.415
N -1.180 2.308 -0.741
C -0.699 1.653 -1.834
N -0.068 0.506 -1.869
C 0.129 -0.104 -0.667
C 0.805 -1.342 -0.591
H 1.487 -2.848 0.764
H 0.608 -1.684 2.768
H -1.357 2.205 1.311
H -0.864 2.150 -2.780
H 1.165 -1.804 -1.499